**Computed bond strengths (isolated molecules, 298.15 K, ±0.6 kcal/mol)**

O=Cc1ccc2cccc(-c3ccccc3)c2c1:

bond	radicals formed	bond dissociation enthalpy (kcal/mol)
C-C	O=Cc1ccc2ccc[c]c2c1 + [c]1ccccc1 (phenyl radical)	117.6
C-H	O=Cc1[c]cc2cccc(-c3ccccc3)c2c1 + [H] (hydrogen atom)	114.5
C-H	O=Cc1ccc2[c]ccc(-c3ccccc3)c2c1 + [H] (hydrogen atom)	113.5
C-H	O=Cc1ccc2cc[c]c(-c3ccccc3)c2c1 + [H] (hydrogen atom)	113.2
C-H	O=Cc1c[c]c2cccc(-c3ccccc3)c2c1 + [H] (hydrogen atom)	113.0
C-H	O=Cc1ccc2cccc(-c3cc[c]cc3)c2c1 + [H] (hydrogen atom)	113.0
C-H	O=Cc1ccc2c[c]cc(-c3ccccc3)c2c1 + [H] (hydrogen atom)	112.8
C-H	O=Cc1[c]c2c(-c3ccccc3)cccc2cc1 + [H] (hydrogen atom)	112.8
C-H	O=Cc1ccc2cccc(-c3c[c]ccc3)c2c1 + [H] (hydrogen atom)	112.7
C-H	O=Cc1ccc2cccc(-c3[c]cccc3)c2c1 + [H] (hydrogen atom)	112.6
C-C	[CH]=O (formyl radical) + [c]1ccc2cccc(-c3ccccc3)c2c1	100.0
C-H	O=[C]c1ccc2cccc(-c3ccccc3)c2c1 + [H] (hydrogen atom)	91.1

NC(=O)N1CCN([N+](=O)[O-])CC1:

bond	radicals formed	bond dissociation enthalpy (kcal/mol)
N-H	[NH]C(=O)N1CCN([N+](=O)[O-])CC1 + [H] (hydrogen atom)	107.2
C-N	[NH2] (amino radical) + O=[C]N1CCN([N+](=O)[O-])CC1	95.7
C-H	NC(=O)N1C[CH]N([N+](=O)[O-])CC1 + [H] (hydrogen atom)	94.3
C-H	NC(=O)N1[CH]CN([N+](=O)[O-])CC1 + [H] (hydrogen atom)	93.9
C-N	N[C]=O + O=[N+]([O-])N1CC[N]CC1	88.7
N-N	NC(=O)N1CC[N]CC1 + O=[N+][O-]	47.2

C[Si](C)(C)C1CC(=O)OC1=O:

bond	radicals formed	bond dissociation enthalpy (kcal/mol)
C-H	[CH2][Si](C)(C)C1CC(=O)OC1=O + [H] (hydrogen atom)	101.2
C-Si	[CH3] (methyl radical) + C[Si](C)C1CC(=O)OC1=O	93.1
C-H	C[Si](C)(C)[C]1CC(=O)OC1=O + [H] (hydrogen atom)	92.1
C-H	C[Si](C)(C)C1[CH]C(=O)OC1=O + [H] (hydrogen atom)	91.2
C-Si	C[Si](C)C + O=C1[CH]CC(=O)O1	88.0

CS(=O)(=O)[SiH2]OCc1ccc(C#N)cc1:

bond	radicals formed	bond dissociation enthalpy (kcal/mol)
C-C	CS(=O)(=O)[SiH2]OCc1cc[c]cc1 + [C]#N	133.2
O-Si	CS(=O)(=O)[SiH2] + N#Cc1ccc(C[O])cc1	116.8
C-H	CS(=O)(=O)[SiH2]OCc1c[c]c(C#N)cc1 + [H] (hydrogen atom)	114.6
C-H	CS(=O)(=O)[SiH2]OCc1[c]cc(C#N)cc1 + [H] (hydrogen atom)	113.6
C-H	[CH2]S(=O)(=O)[SiH2]OCc1ccc(C#N)cc1 + [H] (hydrogen atom)	104.1
C-C	[CH2]O[SiH2]S(C)(=O)=O + N#Cc1cc[c]cc1	102.7
Si-H	CS(=O)(=O)[SiH]OCc1ccc(C#N)cc1 + [H] (hydrogen atom)	92.0
C-H	CS(=O)(=O)[SiH2]O[CH]c1ccc(C#N)cc1 + [H] (hydrogen atom)	84.7
C-O	CS(=O)(=O)[SiH2][O] + [CH2]c1ccc(C#N)cc1	80.1
S-Si	C[S](=O)=O + N#Cc1ccc(CO[SiH2])cc1	68.4
C-S	[CH3] (methyl radical) + N#Cc1ccc(CO[SiH2][S](=O)=O)cc1	63.5

CC(C)(C)c1cc(CO)cc([N+](=O)[O-])c1:

bond	radicals formed	bond dissociation enthalpy (kcal/mol)
C-H	CC(C)(C)c1cc(CO)[c]c([N+](=O)[O-])c1 + [H] (hydrogen atom)	115.7
C-H	CC(C)(C)c1[c]c([N+](=O)[O-])cc(CO)c1 + [H] (hydrogen atom)	114.3
C-H	CC(C)(C)c1[c]c(CO)cc([N+](=O)[O-])c1 + [H] (hydrogen atom)	112.4
O-H	CC(C)(C)c1cc(C[O])cc([N+](=O)[O-])c1 + [H] (hydrogen atom)	104.9
C-H	[CH2]C(C)(C)c1cc(CO)cc([N+](=O)[O-])c1 + [H] (hydrogen atom)	102.6
C-C	C[C](C)C (tert-butyl radical) + O=[N+]([O-])c1c[c]cc(CO)c1	99.9
C-C	CC(C)(C)c1c[c]cc([N+](=O)[O-])c1 + [CH2]O	99.7
C-H	CC(C)(C)c1cc([CH]O)cc([N+](=O)[O-])c1 + [H] (hydrogen atom)	82.9
C-O	[CH2]c1cc([N+](=O)[O-])cc(C(C)(C)C)c1 + [OH] (hydroxyl radical)	81.8
C-C	[CH3] (methyl radical) + C[C](C)c1cc(CO)cc([N+](=O)[O-])c1	76.3
C-N	CC(C)(C)c1c[c]cc(CO)c1 + O=[N+][O-]	74.0

O=C(O)c1ccc(-c2ccccc2)cn1:

bond	radicals formed	bond dissociation enthalpy (kcal/mol)
C-C	O=C(O)c1cc[c]cn1 + [c]1ccccc1 (phenyl radical)	119.6
C-H	O=C(O)c1[c]cc(-c2ccccc2)cn1 + [H] (hydrogen atom)	115.7
C-H	O=C(O)c1ccc(-c2cc[c]cc2)cn1 + [H] (hydrogen atom)	113.2
C-H	O=C(O)c1ccc(-c2c[c]ccc2)cn1 + [H] (hydrogen atom)	113.0
C-O	O=[C]c1ccc(-c2ccccc2)cn1 + [OH] (hydroxyl radical)	112.8
C-H	O=C(O)c1c[c]c(-c2ccccc2)cn1 + [H] (hydrogen atom)	112.7
O-H	[O]C(=O)c1ccc(-c2ccccc2)cn1 + [H] (hydrogen atom)	112.7
C-H	O=C(O)c1ccc(-c2[c]cccc2)cn1 + [H] (hydrogen atom)	112.7
C-H	O=C(O)c1ccc(-c2ccccc2)[c]n1 + [H] (hydrogen atom)	108.5
C-C	O=[C]O + [c]1ccc(-c2ccccc2)cn1	103.3

O=CC1CC1[SiH3]:

bond	radicals formed	bond dissociation enthalpy (kcal/mol)
C-H	O=CC1[CH]C1[SiH3] + [H] (hydrogen atom)	108.2
C-H	O=C[C]1CC1[SiH3] + [H] (hydrogen atom)	103.3
C-H	O=CC1C[C]1[SiH3] + [H] (hydrogen atom)	103.3
C-Si	O=CC1[CH]C1 + [SiH3]	95.9
C-C	[CH]=O (formyl radical) + [SiH3]C1[CH]C1	94.1
Si-H	O=CC1CC1[SiH2] + [H] (hydrogen atom)	92.2
C-H	O=[C]C1CC1[SiH3] + [H] (hydrogen atom)	89.8